**Computed geometry and vibrations of N#Cc1snc(CC(=O)O)c1F, C6H3FN2O2S (gas phase, Å, at the energy minimum)**

Frequencies (harmonic, cm-1): 37, 45, 63, 121, 133, 239, 247, 317, 348, 385, 448, 472, 506, 535, 572, 609, 633, 656, 676, 761, 832, 894, 962, 972, 1084, 1165, 1199, 1268, 1314, 1411, 1444, 1454, 1511, 1613, 1826, 2284, 3071, 3133, 3770
Zero-point energy: 55.8 kcal/mol
Entropy at 298.15 K (vibrations below 60 cm^-1 counted as 60): 439.0 J/(mol K)
Rotational constants (GHz): 1.670, 0.516, 0.432

15
C6H3FN2O2S
C -0.614 -0.349 0.206
C 0.520 -0.206 1.040
C 1.047 0.342 3.426
C -0.563 -0.686 -1.244
F 1.755 -0.393 0.609
C -0.006 0.455 -2.062
H 0.064 -1.561 -1.423
C 0.183 0.128 2.325
O -0.023 0.155 -3.372
N -1.762 -0.135 0.816
N 1.735 0.517 4.342
H -1.564 -0.921 -1.600
H 0.349 0.916 -3.835
O 0.405 1.493 -1.622
S -1.525 0.242 2.393